Computed conformers (gas phase, atoms numbered as in the SMILES, hydrogens last, from a machine-learned potential, ±0.1 kcal/mol)

CO[C@@H]1C[C@H](/C=C/c2ccncc2)[C@@H](NO)S1:

conformer: shape | energy above the lowest (kcal/mol)
1: C1-O2-C3-C4 -174°; C4-C5-C6-C7 129°; C6-C7-C8-C9 1°; C5-C14-N15-O16 -56°; C14-N15-O16-H33 -123° | 0.00
2: C1-O2-C3-C4 -174°; C4-C5-C6-C7 123°; C6-C7-C8-C9 14°; C5-C14-N15-O16 -175°; C14-N15-O16-H33 -108° | 0.50
3: C1-O2-C3-C4 -174°; C4-C5-C6-C7 123°; C6-C7-C8-C9 6°; C5-C14-N15-O16 62°; C14-N15-O16-H33 -129° | 0.58
4: C1-O2-C3-C4 -174°; C4-C5-C6-C7 133°; C6-C7-C8-C9 -176°; C5-C14-N15-O16 67°; C14-N15-O16-H33 47° | 1.23
5: C1-O2-C3-C4 -173°; C4-C5-C6-C7 126°; C6-C7-C8-C9 13°; C5-C14-N15-O16 180°; C14-N15-O16-H33 125° | 1.67

C#C[C@@]1(C(=O)O)C[C@@H](B(O)O)CCN1:

1: C2-C3-C4-O5 93°; C3-C4-O6-H16 -6°; C7-C8-B9-O10 3°; C8-B9-O10-H20 -179°; C8-B9-O11-H21 -180°; C2 on C3 equatorial; C4 on C3 axial; B9 on C8 equatorial; hydrogen bond O6-H···N14 1.94 Å | 0.00
2: C2-C3-C4-O5 36°; C3-C4-O6-H16 5°; C7-C8-B9-O10 134°; C8-B9-O10-H20 176°; C8-B9-O11-H21 -180°; C2 on C3 axial; C4 on C3 equatorial; B9 on C8 axial; hydrogen bond O6-H···N14 1.92 Å | 0.34
3: C2-C3-C4-O5 108°; C3-C4-O6-H16 180°; C7-C8-B9-O10 135°; C8-B9-O10-H20 176°; C8-B9-O11-H21 -179°; C2 on C3 axial; C4 on C3 equatorial; B9 on C8 axial | 1.40
4: C2-C3-C4-O5 98°; C3-C4-O6-H16 177°; C7-C8-B9-O10 70°; C8-B9-O10-H20 -179°; C8-B9-O11-H21 178°; C2 on C3 equatorial; C4 on C3 axial; B9 on C8 equatorial | 2.14

C#C[C@@]1(C(=O)O)C[C@H](B(O)O)CCN1:

1: C2-C3-C4-O5 95°; C3-C4-O6-H16 -7°; C7-C8-B9-O10 70°; C8-B9-O10-H20 -172°; C8-B9-O11-H21 177°; C2 on C3 equatorial; C4 on C3 axial; B9 on C8 axial; hydrogen bond O6-H···N14 1.94 Å | 0.00
2: C2-C3-C4-O5 -97°; C3-C4-O6-H16 -177°; C7-C8-B9-O10 -122°; C8-B9-O10-H20 1°; C8-B9-O11-H21 1°; C2 on C3 axial; C4 on C3 equatorial; B9 on C8 equatorial | 0.53
3: C2-C3-C4-O5 107°; C3-C4-O6-H16 179°; C7-C8-B9-O10 -179°; C8-B9-O10-H20 0°; C8-B9-O11-H21 0°; C2 on C3 axial; C4 on C3 equatorial; B9 on C8 equatorial | 0.64
4: C2-C3-C4-O5 106°; C3-C4-O6-H16 180°; C7-C8-B9-O10 -157°; C8-B9-O10-H20 3°; C8-B9-O11-H21 -3°; C2 on C3 axial; C4 on C3 equatorial; B9 on C8 equatorial | 0.73
5: C2-C3-C4-O5 112°; C3-C4-O6-H16 178°; C7-C8-B9-O10 -119°; C8-B9-O10-H20 -178°; C8-B9-O11-H21 -175°; C2 on C3 equatorial; C4 on C3 axial; B9 on C8 axial | 4.73

C=CN(C(=O)Nc1ccnc(S)c1)c1ccnc2cncnc12:

1: C1-C2-N3-C4 169°; C2-N3-C4-O5 -4°; N3-C4-N6-C7 168°; C4-N6-C7-C8 6°; N10-C11-S12-H30 -1° | 0.00
2: C1-C2-N3-C4 169°; C2-N3-C4-O5 -4°; N3-C4-N6-C7 169°; C4-N6-C7-C8 2°; N10-C11-S12-H30 0° | 0.00
3: C1-C2-N3-C4 -177°; C2-N3-C4-O5 15°; N3-C4-N6-C7 -174°; C4-N6-C7-C8 14°; N10-C11-S12-H30 0°; hydrogen bond N6-H···N22 1.97 Å | 0.08
4: C1-C2-N3-C4 168°; C2-N3-C4-O5 -6°; N3-C4-N6-C7 167°; C4-N6-C7-C8 -179°; N10-C11-S12-H30 180° | 0.67
5: C1-C2-N3-C4 159°; C2-N3-C4-O5 157°; N3-C4-N6-C7 175°; C4-N6-C7-C8 -13°; N10-C11-S12-H30 -1° | 1.69

CP(C)[C@@H]1CC[C@@H](F)C[C@H]1NO:

1: C1-P2-C4-C5 -155°; C9-C10-N11-O12 55°; C10-N11-O12-H29 122°; P2 on C4 equatorial; F8 on C7 equatorial; N11 on C10 equatorial | 0.00
2: C1-P2-C4-C5 40°; C9-C10-N11-O12 -73°; C10-N11-O12-H29 124°; P2 on C4 equatorial; F8 on C7 equatorial; N11 on C10 equatorial | 0.07
3: C1-P2-C4-C5 -69°; C9-C10-N11-O12 71°; C10-N11-O12-H29 -127°; P2 on C4 equatorial; F8 on C7 equatorial; N11 on C10 equatorial | 0.16
4: C1-P2-C4-C5 66°; C9-C10-N11-O12 64°; C10-N11-O12-H29 111°; P2 on C4 equatorial; F8 on C7 equatorial; N11 on C10 equatorial | 0.33
5: C1-P2-C4-C5 -151°; C9-C10-N11-O12 -57°; C10-N11-O12-H29 -123°; P2 on C4 equatorial; F8 on C7 equatorial; N11 on C10 equatorial | 0.57

CP(C)[C@@H]1CC[C@H](F)C[C@H]1NO:

1: C1-P2-C4-C5 66°; C9-C10-N11-O12 62°; C10-N11-O12-H29 110°; P2 on C4 equatorial; F8 on C7 axial; N11 on C10 equatorial | 0.00
2: C1-P2-C4-C5 -69°; C9-C10-N11-O12 71°; C10-N11-O12-H29 -129°; P2 on C4 equatorial; F8 on C7 axial; N11 on C10 equatorial | 0.07
3: C1-P2-C4-C5 -143°; C9-C10-N11-O12 72°; C10-N11-O12-H29 -125°; P2 on C4 equatorial; F8 on C7 axial; N11 on C10 equatorial | 0.35
4: C1-P2-C4-C5 -63°; C9-C10-N11-O12 -73°; C10-N11-O12-H29 125°; P2 on C4 equatorial; F8 on C7 axial; N11 on C10 equatorial | 0.40
5: C1-P2-C4-C5 -150°; C9-C10-N11-O12 -56°; C10-N11-O12-H29 -120°; P2 on C4 equatorial; F8 on C7 axial; N11 on C10 equatorial | 1.14